## Calculated isomers (gas phase, 298.15 K)

### C7H15NO (±0.19 kcal/mol)

{"isomer": "CC(C)(C)[C@@H](N)[C@H]1CO1", "relative_enthalpy_kcal_per_mol": 0.1}
{"isomer": "CC(C)(C)[C@@H](N)[C@@H]1CO1", "relative_enthalpy_kcal_per_mol": 0.0}

### C8H13NO (±0.5 kcal/mol)

{"isomer": "CC#C[C@@](N)(O)CC1CC1", "relative_enthalpy_kcal_per_mol": 10.1}
{"isomer": "C#CC[C@@](N)(O)CC(=C)C", "relative_enthalpy_kcal_per_mol": 0.0}

### C6H14N2O2 (±0.2 kcal/mol)

{"isomer": "CO[C@@H]1COC[C@@H](NN)C1", "relative_enthalpy_kcal_per_mol": 1.9}
{"isomer": "CO[C@@H]1COC[C@H](NN)C1", "relative_enthalpy_kcal_per_mol": 0.0}

### C7H9BN2O2 (±0.5 kcal/mol)

{"isomer": "Nc1ccc(CB[N+](=O)[O-])cc1", "relative_enthalpy_kcal_per_mol": 128.6}
{"isomer": "N=C(Cc1ccncc1)B(O)O", "relative_enthalpy_kcal_per_mol": 11.7}
{"isomer": "Cc1c(B(O)O)c(C#N)cn1C", "relative_enthalpy_kcal_per_mol": 0.0}

### C8H15NO2 (±0.2 kcal/mol)

{"isomer": "C=C[C@@H](CO)N/C=C/CCO", "relative_enthalpy_kcal_per_mol": 0.7}
{"isomer": "C=C[C@@H](CO)N/C=C\\CCO", "relative_enthalpy_kcal_per_mol": 0.0}

### C8H5F2NS (±0.5 kcal/mol)

{"isomer": "C#Cc1nccc(S)c1C(F)F", "relative_enthalpy_kcal_per_mol": 51.6}
{"isomer": "FC(F)c1cccc2ncsc12", "relative_enthalpy_kcal_per_mol": 0.0}

### C7H15NO (±0.4 kcal/mol)

{"isomer": "CO[C@@H](CN)CC1CC1", "relative_enthalpy_kcal_per_mol": 12.8}
{"isomer": "C=C(C)[C@@H](CN)COC", "relative_enthalpy_kcal_per_mol": 5.7}
{"isomer": "NC[C@@H](CCO)C1CC1", "relative_enthalpy_kcal_per_mol": 4.2}
{"isomer": "C=C(C)C[C@@H](CN)OC", "relative_enthalpy_kcal_per_mol": 3.7}
{"isomer": "C=C[C@@H](CN)CCCO", "relative_enthalpy_kcal_per_mol": 0.0}

### C14H15N3Si (±0.8 kcal/mol)

{"isomer": "C[Si](C)(C)c1nccc(-c2ccc(C#N)cc2)n1", "relative_enthalpy_kcal_per_mol": 2.7}
{"isomer": "C[Si](C)(C)c1ccnc(-c2ccc(C#N)cc2)n1", "relative_enthalpy_kcal_per_mol": 0.0}